## Reaction enthalpies from bond strengths, computed (isolated molecules, 298.15 K, bond dissociation enthalpies in kcal/mol, machine-learned potential, ±0.7 kcal/mol)

NNc1cc(O)cc(C=Cc2nnn[nH]2)c1S(N)(=O)=O + Cl -> NNc1c(Cl)c(O)cc(C=Cc2nnn[nH]2)c1S(N)(=O)=O + [H][H]: ΔH 21.2 kcal/mol
  broken: C-H in NNc1cc(O)cc(C=Cc2nnn[nH]2)c1S(N)(=O)=O 115.0, Cl-H in Cl 103.0
  formed: C-Cl in NNc1c(Cl)c(O)cc(C=Cc2nnn[nH]2)c1S(N)(=O)=O 92.7, H-H in [H][H] 104.1